# Conformers (calculated, isolated molecules, atoms numbered as in the SMILES, hydrogens last, ±0.4 kJ/mol)

## CN(C)[C@@H]1C[C@H]2OCC[C@H]2N1

conformer: shape; energy above the lowest (kJ/mol)
1: C1-N2-C4-C5 -178°; 0.0
2: C1-N2-C4-C5 -176°; 1.4
3: C1-N2-C4-C5 -75°; 3.0
4: C1-N2-C4-C5 65°; 5.3
5: C1-N2-C4-C5 63°; 10.2

## CN(C)[C@@H]1C[C@@H]2SCS[C@@]2([N+](=O)[O-])[C@H](F)[C@@H]1C(F)(F)F

conformer: shape | energy above the lowest (kJ/mol)
1: C1-N2-C4-C5 -164°; S9-C10-N11-O12 -102°; C14-C16-C17-F18 40°; N2 on C4 equatorial; S7 on C6 equatorial; S9 on C10 equatorial; N11 on C10 axial; F15 on C14 equatorial; C17 on C16 axial | 0.0
2: C1-N2-C4-C5 -169°; S9-C10-N11-O12 76°; C14-C16-C17-F18 159°; N2 on C4 equatorial; S7 on C6 equatorial; S9 on C10 equatorial; N11 on C10 axial; F15 on C14 equatorial; C17 on C16 axial | 2.6
3: C1-N2-C4-C5 36°; S9-C10-N11-O12 -101°; C14-C16-C17-F18 44°; N2 on C4 equatorial; S7 on C6 equatorial; S9 on C10 equatorial; N11 on C10 axial; F15 on C14 equatorial; C17 on C16 axial | 3.7

## CN(C)[C@@H]1C[C@@H]2SCS[C@@]2([N+](=O)[O-])[C@H](F)[C@H]1C(F)(F)F

1: C1-N2-C4-C5 53°; S9-C10-N11-O12 -14°; C14-C16-C17-F18 85°; N2 on C4 equatorial; S7 on C6 equatorial; S9 on C10 equatorial; N11 on C10 axial; F15 on C14 equatorial; C17 on C16 equatorial | 0.0
2: C1-N2-C4-C5 82°; S9-C10-N11-O12 -17°; C14-C16-C17-F18 -160°; N2 on C4 equatorial; S7 on C6 equatorial; S9 on C10 equatorial; N11 on C10 axial; F15 on C14 equatorial; C17 on C16 equatorial | 6.2

## CN(C)[C@@H]1C[C@@H]2SCS[C@]2([N+](=O)[O-])[C@@H](F)[C@@H]1C(F)(F)F

1: C1-N2-C4-C5 -43°; S9-C10-N11-O12 120°; C14-C16-C17-F18 -93°; N2 on C4 equatorial; S7 on C6 equatorial; S9 on C10 axial; N11 on C10 equatorial; F15 on C14 axial; C17 on C16 axial | 0.0
2: C1-N2-C4-C5 -40°; S9-C10-N11-O12 65°; C14-C16-C17-F18 42° | 4.0
3: C1-N2-C4-C5 -172°; S9-C10-N11-O12 -60°; C14-C16-C17-F18 -91°; N2 on C4 equatorial; S7 on C6 equatorial; S9 on C10 axial; N11 on C10 equatorial; F15 on C14 axial; C17 on C16 axial | 4.1
4: C1-N2-C4-C5 37°; S9-C10-N11-O12 121°; C14-C16-C17-F18 38°; N2 on C4 equatorial; S7 on C6 equatorial; S9 on C10 axial; N11 on C10 equatorial; F15 on C14 axial; C17 on C16 axial | 5.4

## CN(C)[C@@H]1C[C@@H]2SCS[C@]2([N+](=O)[O-])[C@H](F)[C@@H]1C(F)(F)F

1: C1-N2-C4-C5 47°; S9-C10-N11-O12 -177°; C14-C16-C17-F18 56° | 0.0
2: C1-N2-C4-C5 -166°; S9-C10-N11-O12 2°; C14-C16-C17-F18 27°; N2 on C4 equatorial; S7 on C6 equatorial; S9 on C10 axial; N11 on C10 equatorial; F15 on C14 equatorial; C17 on C16 axial | 0.5
3: C1-N2-C4-C5 -35°; S9-C10-N11-O12 79°; C14-C16-C17-F18 41° | 5.0
4: C1-N2-C4-C5 -88°; S9-C10-N11-O12 -179°; C14-C16-C17-F18 155°; N2 on C4 equatorial; S7 on C6 equatorial; S9 on C10 axial; N11 on C10 equatorial; F15 on C14 equatorial; C17 on C16 axial | 7.7

## CN(C)[C@@H]1CC[C@@H](B(O)O)C1

1: C1-N2-C4-C5 -56°; C6-C7-B8-O9 158°; C7-B8-O9-H24 -2°; C7-B8-O10-H25 2° | 0.0
2: C1-N2-C4-C5 -58°; C6-C7-B8-O9 85°; C7-B8-O9-H24 4°; C7-B8-O10-H25 -4° | 1.4
3: C1-N2-C4-C5 -180°; C6-C7-B8-O9 87°; C7-B8-O9-H24 4°; C7-B8-O10-H25 -4° | 1.5
4: C1-N2-C4-C5 176°; C6-C7-B8-O9 -18°; C7-B8-O9-H24 -179°; C7-B8-O10-H25 179° | 5.1
5: C1-N2-C4-C5 70°; C6-C7-B8-O9 -130°; C7-B8-O9-H24 -179°; C7-B8-O10-H25 178° | 9.2